# Calculated enthalpies of isomers (isolated molecules, 298.15 K, machine-learned potential, ±0.8 kJ/mol)

## C6H6F2O

isomer: relative enthalpy (kJ/mol)
O=C/C=C/C=C/C(F)F: 0.0
O=C/C=C/C=C\C(F)F: 9.1
O=C/C=C\C=C\C(F)F: 11.4
O=C/C=C\C=C/C(F)F: 21.6

## C5H10N2O2

C/N=C(\CN)CC(=O)O: 0.0
C/N=C(/CN)CC(=O)O: 2.8